Calculated vibrations of C=C/C=C(/C)COC, C7H12O (isolated molecules, harmonic)

Frequencies (harmonic, cm-1): 25, 93, 125, 160, 189, 207, 233, 267, 362, 410, 426, 512, 608, 678, 828, 897, 924, 946, 966, 988, 1015, 1062, 1086, 1132, 1169, 1187, 1222, 1250, 1312, 1332, 1362, 1400, 1417, 1458, 1477, 1482, 1497, 1501, 1505, 1518, 1647, 1710, 2997, 3030, 3034, 3058, 3087, 3093, 3127, 3132, 3142, 3147, 3182, 3243
Zero-point energy: 109.9 kcal/mol
Entropy at 298.15 K (vibrations below 60 cm^-1 counted as 60): 402.0 J/(mol K)
Rotational constants (GHz): 2.904, 1.260, 1.001